Computed effects of one substituent (gas phase, 298.15 K, ±1.9 kJ/mol)

Bond dissociation enthalpy

substituent	molecule	product	bond dissociation enthalpy (kJ/mol)
ethynyl	C#CCNC(=O)CN	C#C[CH2] + [NH]C(=O)CN	351
4-nitrophenyl	NCC(=O)NCc1ccc([N+](=O)[O-])cc1	[NH]C(=O)CN + [CH2]c1ccc([N+](=O)[O-])cc1	355
phenyl	NCC(=O)NCc1ccccc1	[NH]C(=O)CN + [CH2]c1ccccc1	356
4-fluorophenyl	NCC(=O)NCc1ccc(F)cc1	[NH]C(=O)CN + [CH2]c1ccc(F)cc1	358
4-pyridyl	NCC(=O)NCc1ccncc1	[NH]C(=O)CN + [CH2]c1ccncc1	359
cyano	N#CCNC(=O)CN	[CH2]C#N + [NH]C(=O)CN	365
cyclopropyl	NCC(=O)NCC1CC1	[NH]C(=O)CN + [CH2]C1CC1	398
cyclobutyl	NCC(=O)NCC1CCC1	[NH]C(=O)CN + [CH2]C1CCC1	405
methoxy	COCNC(=O)CN	[CH2]OC + [NH]C(=O)CN	409
bromo	NCC(=O)NCBr	[NH]C(=O)CN + [CH2]Br	409
allyl	C=CCCNC(=O)CN	[CH2]CC=C + [NH]C(=O)CN	412
methylsulfinyl	CS(=O)CNC(=O)CN	[CH2]S(C)=O + [NH]C(=O)CN	414

substituent	molecule	product	bond dissociation enthalpy (kJ/mol)
cyclopropyl	Brc1ccc(C2CC2)o1	Brc1c[c]c(C2CC2)o1 + [H]	501
isopropyl	CC(C)c1ccc(Br)o1	CC(C)c1[c]cc(Br)o1 + [H]	501
methyl	Cc1ccc(Br)o1	Cc1[c]cc(Br)o1 + [H]	501
formyl	O=Cc1ccc(Br)o1	O=Cc1[c]cc(Br)o1 + [H]	506
methoxy	COc1ccc(Br)o1	COc1[c]cc(Br)o1 + [H]	506
methoxycarbonyl	COC(=O)c1ccc(Br)o1	COC(=O)c1[c]cc(Br)o1 + [H]	506
bromo	Brc1ccc(Br)o1	Brc1[c]cc(Br)o1 + [H]	507
acetyl	CC(=O)c1ccc(Br)o1	CC(=O)c1[c]cc(Br)o1 + [H]	507
chloro	Clc1ccc(Br)o1	Clc1[c]cc(Br)o1 + [H]	507
hydroxy	Oc1ccc(Br)o1	Oc1[c]cc(Br)o1 + [H]	509
fluoro	Fc1ccc(Br)o1	Fc1[c]cc(Br)o1 + [H]	510
nitro	O=[N+]([O-])c1ccc(Br)o1	O=[N+]([O-])c1[c]cc(Br)o1 + [H]	511

Proton affinity

substituent	molecule	product	proton affinity (kJ/mol)
nitro	O=[N+]([O-])C1CCCCO1	O=[N+]([O-])C1CCCC[OH+]1	775
trifluoromethyl	FC(F)(F)C1CCCCO1	FC(F)(F)C1CCCC[OH+]1	787
bromo	BrC1CCCCO1	BrC1CCCC[OH+]1	790
fluoro	FC1CCCCO1	FC1CCCC[OH+]1	793
methylsulfonyl	CS(=O)(=O)C1CCCCO1	CS(=O)(=O)C1CCCC[OH+]1	812
ethynyl	C#CC1CCCCO1	C#CC1CCCC[OH+]1	827
mercapto	SC1CCCCO1	SC1CCCC[OH+]1	829
methylthio	CSC1CCCCO1	CSC1CCCC[OH+]1	840
isopropyl	CC(C)C1CCCCO1	CC(C)C1CCCC[OH+]1	852
acetoxy	CC(=O)OC1CCCCO1	CC(=O)OC1CCCC[OH+]1	856
cyclopropyl	C1CCC(C2CC2)OC1	C1CCC(C2CC2)[OH+]C1	859
benzyl	c1ccc(CC2CCCCO2)cc1	c1ccc(CC2CCCC[OH+]2)cc1	866